Calculated tautomers (gas phase, 298.15 K, ±1 to 2 kJ/mol):

tautomer A	tautomer B	ΔH (A to B) (kJ/mol)	ΔG (A to B) (kJ/mol)
C=C(O)C1CCC(O)C1	CC(=O)C1CCC(O)C1	-46	-49
CC(O)=C1CCC(O)C1	CC(=O)C1CCC(O)C1	-47	-45
CC(C)C1=C(O)OCC1C1CC1	CC(C)C1C(=O)OCC1C1CC1	-101	-98
BC=C(O)O	BCC(=O)O	-40	-46